Reaction enthalpies from bond strengths, computed (isolated molecules, 298.15 K, bond dissociation enthalpies in kJ/mol, ±2 kJ/mol)

COC(=O)CNCSC + S → COC(=O)CNCS + CS: ΔH 19.7 kJ/mol
  broken: C-S in COC(=O)CNCSC 285.9, S-H in S 380.5
  formed: C-S in COC(=O)CNCS 286.4, S-H in CS 360.3